**Computed enthalpies of homolysis (gas phase, 298.15 K, from a machine-learned potential, ±1.9 kJ/mol)**

NCn1nnc(Cl)n1:

bond	radicals formed	enthalpy of homolysis (kJ/mol)
N-H	[NH]Cn1nnc(Cl)n1 + [H] (hydrogen atom)	438
C-Cl	NCn1n[c]nn1 + [Cl] (chlorine atom)	423
C-N	[CH2]N + ClC1=N[N]N=N1	395
C-H	N[CH]n1nnc(Cl)n1 + [H] (hydrogen atom)	374
C-N	[NH2] (amino radical) + [CH2]n1nnc(Cl)n1	355

N#CC(N)CC(F)F:

bond	radicals formed	enthalpy of homolysis (kJ/mol)
C-F	N#CC(N)C[CH]F + [F] (fluorine atom)	507
C-C	[C]#N + N[CH]CC(F)F	464
C-H	N#CC(N)[CH]C(F)F + [H] (hydrogen atom)	435
N-H	N#CC([NH])CC(F)F + [H] (hydrogen atom)	431
C-H	N#CC(N)C[C](F)F + [H] (hydrogen atom)	429
C-C	[CH2]C(N)C#N + F[CH]F	403
C-H	N#C[C](N)CC(F)F + [H] (hydrogen atom)	347
C-N	N#C[CH]CC(F)F + [NH2] (amino radical)	329
C-C	N#C[CH]N + [CH2]C(F)F	316